Computed isomers of C12H11N (gas phase, 298.15 K, ±0.01 eV)

isomer: enthalpy above the lowest of these (eV)
N#C[C@H]1C[C@@H]1/C=C/c1ccccc1: 0.000
N#C[C@H]1C[C@H]1/C=C/c1ccccc1: 0.020
N#C[C@H]1C[C@@H]1/C=C\c1ccccc1: 0.043
N#C[C@H]1C[C@H]1/C=C\c1ccccc1: 0.082